Computed vibrations (isolated molecules, harmonic)

**COC(=O)c1ccc(C(C)=O)cn1, C9H9NO3**

Frequencies (harmonic, cm-1): 33, 57, 65, 119, 144, 165, 175, 219, 256, 276, 335, 407, 426, 448, 460, 532, 601, 619, 645, 714, 771, 813, 854, 894, 957, 972, 1010, 1022, 1039, 1050, 1103, 1135, 1165, 1185, 1228, 1280, 1297, 1332, 1347, 1394, 1417, 1478, 1480, 1488, 1497, 1506, 1522, 1609, 1641, 1751, 1775, 3047, 3066, 3119, 3148, 3168, 3184, 3185, 3209, 3227
Zero-point energy: 443.0 kJ/mol
Entropy at 298.15 K (vibrations below 60 cm^-1 counted as 60): 462.1 J/(mol K)
Rotational constants (GHz): 2.618, 0.369, 0.325

**COC(=O)c1ccc(C(F)(F)F)nc1, C8H6F3NO2**

Frequencies (harmonic, cm-1): 28, 51, 63, 114, 133, 158, 210, 224, 252, 327, 360, 404, 410, 455, 496, 498, 587, 598, 642, 716, 749, 792, 809, 850, 886, 977, 1003, 1014, 1046, 1110, 1143, 1155, 1186, 1211, 1212, 1227, 1279, 1321, 1338, 1366, 1419, 1481, 1497, 1508, 1528, 1626, 1650, 1786, 3070, 3154, 3187, 3210, 3213, 3234
Zero-point energy: 358.7 kJ/mol
Entropy at 298.15 K (vibrations below 60 cm^-1 counted as 60): 465.3 J/(mol K)
Rotational constants (GHz): 2.154, 0.301, 0.277

**COC(=O)c1ccc(C)nc1, C8H9NO2**

Frequencies (harmonic, cm-1): 52, 61, 84, 144, 149, 166, 292, 308, 337, 368, 411, 481, 487, 632, 648, 730, 772, 804, 855, 863, 973, 1005, 1008, 1013, 1048, 1065, 1145, 1156, 1186, 1227, 1258, 1280, 1324, 1335, 1407, 1417, 1480, 1485, 1496, 1496, 1509, 1527, 1616, 1649, 1779, 3052, 3067, 3125, 3142, 3150, 3181, 3196, 3201, 3212
Zero-point energy: 417.8 kJ/mol
Entropy at 298.15 K (vibrations below 60 cm^-1 counted as 60): 426.3 J/(mol K)
Rotational constants (GHz): 3.457, 0.595, 0.511

**COC(=O)c1ccc(C2CC2)nc1, C10H11NO2**

Frequencies (harmonic, cm-1): 39, 65, 84, 118, 138, 161, 195, 236, 309, 333, 355, 416, 422, 508, 542, 631, 648, 748, 773, 795, 803, 836, 846, 856, 926, 931, 986, 1000, 1001, 1047, 1056, 1084, 1091, 1128, 1147, 1160, 1186, 1209, 1213, 1225, 1241, 1284, 1313, 1331, 1398, 1442, 1459, 1479, 1496, 1503, 1509, 1528, 1611, 1649, 1781, 3068, 3150, 3151, 3153, 3182, 3183, 3193, 3196, 3219, 3244, 3256
Zero-point energy: 510.0 kJ/mol
Entropy at 298.15 K (vibrations below 60 cm^-1 counted as 60): 452.0 J/(mol K)
Rotational constants (GHz): 2.930, 0.361, 0.330

**COC(=O)c1ccc(C=O)nc1, C8H7NO3**

Frequencies (harmonic, cm-1): 46, 69, 123, 128, 156, 177, 215, 294, 321, 339, 418, 462, 472, 548, 636, 702, 731, 780, 816, 868, 885, 972, 1003, 1018, 1027, 1043, 1130, 1152, 1186, 1227, 1243, 1290, 1310, 1339, 1388, 1417, 1480, 1497, 1508, 1516, 1616, 1642, 1763, 1784, 2988, 3069, 3154, 3186, 3208, 3209, 3221
Zero-point energy: 369.5 kJ/mol
Entropy at 298.15 K (vibrations below 60 cm^-1 counted as 60): 431.0 J/(mol K)
Rotational constants (GHz): 3.409, 0.443, 0.393

**COC(=O)c1ccc(Cc2ccccc2)nc1, C14H13NO2**

Frequencies (harmonic, cm-1): 13, 27, 32, 58, 90, 135, 146, 164, 208, 263, 294, 327, 353, 388, 409, 411, 476, 480, 493, 591, 628, 646, 660, 710, 745, 761, 778, 824, 840, 859, 860, 883, 929, 943, 974, 988, 1005, 1006, 1009, 1019, 1047, 1050, 1096, 1139, 1155, 1161, 1175, 1186, 1200, 1225, 1226, 1250, 1281, 1321, 1330, 1337, 1342, 1366, 1413, 1479, 1484, 1489, 1496, 1508, 1524, 1532, 1614, 1634, 1646, 1654, 1780, 3062, 3068, 3120, 3151, 3168, 3179, 3183, 3188, 3192, 3197, 3202, 3207, 3212
Zero-point energy: 632.2 kJ/mol
Entropy at 298.15 K (vibrations below 60 cm^-1 counted as 60): 513.5 J/(mol K)
Rotational constants (GHz): 1.183, 0.198, 0.192